Computed bond dissociation enthalpies of CS(=O)CSC[N+](=O)[O-] (isolated molecules, 298.15 K, ±0.02 eV):

{"bond": "C-S", "radicals_formed": "C[S]=O + [CH2]SC[N+](=O)[O-]", "bond_dissociation_enthalpy_ev": 2.142}
{"bond": "C-N", "radicals_formed": "[CH2]SCS(C)=O + O=[N+][O-]", "bond_dissociation_enthalpy_ev": 2.324}
{"bond": "C-S", "radicals_formed": "[CH3] + O=[S]CSC[N+](=O)[O-]", "bond_dissociation_enthalpy_ev": 2.442}
{"bond": "C-S", "radicals_formed": "CS(=O)C[S] + [CH2][N+](=O)[O-]", "bond_dissociation_enthalpy_ev": 3.210}
{"bond": "C-S", "radicals_formed": "[CH2]S(C)=O + O=[N+]([O-])C[S]", "bond_dissociation_enthalpy_ev": 3.327}
{"bond": "C-H", "radicals_formed": "CS(=O)CS[CH][N+](=O)[O-] + [H]", "bond_dissociation_enthalpy_ev": 3.952}
{"bond": "C-H", "radicals_formed": "CS(=O)[CH]SC[N+](=O)[O-] + [H]", "bond_dissociation_enthalpy_ev": 4.052}
{"bond": "C-H", "radicals_formed": "[CH2]S(=O)CSC[N+](=O)[O-] + [H]", "bond_dissociation_enthalpy_ev": 4.427}